Electron affinities of radicals, calculated (gas phase, 298.15 K, ±1.9 kJ/mol)

| radical | anion | electron affinity (kJ/mol) |
| --- | --- | --- |
| COC(C)[CH]C=O | COC(C)[CH-]C=O | 203.2 |
| COC([CH]C=O)CCO | COC([CH-]C=O)CCO | 234.1 |